Deprotonation enthalpies of C#CC=COC(C=C)NC(C)=O (calculated, isolated molecules, 298.15 K, machine-learned potential, ±0.02 eV)

ion formed: atom; deprotonation enthalpy (eV)
C#CC=COC(C=C)[N-]C(C)=O: N; 15.010
C#CC=COC(C=C)NC([CH2-])=O: C; 15.723
[C-]#CC=COC(C=C)NC(C)=O: C; 15.726